Conformers (calculated, isolated molecules, atoms numbered as in the SMILES, hydrogens last, from a machine-learned potential, ±0.004 eV):

C#Cc1ncccc1/C(N)=C(Br)\C=N\O:

| conformer | shape | relative energy (eV) |
| --- | --- | --- |
| 1 | C7-C8-C9-N10 62°; C8-C9-N10-H20 33°; C9-C11-C13-N14 -179°; C13-N14-O15-H23 180° | 0.000 |
| 2 | C7-C8-C9-N10 -90°; C8-C9-N10-H20 -28°; C9-C11-C13-N14 180°; C13-N14-O15-H23 180° | 0.004 |
| 3 | C7-C8-C9-N10 97°; C8-C9-N10-H20 -21°; C9-C11-C13-N14 -180°; C13-N14-O15-H23 -179° | 0.036 |
| 4 | C7-C8-C9-N10 58°; C8-C9-N10-H20 34°; C9-C11-C13-N14 41°; C13-N14-O15-H23 -179° | 0.087 |
| 5 | C7-C8-C9-N10 103°; C8-C9-N10-H20 -21°; C9-C11-C13-N14 -29°; C13-N14-O15-H23 178° | 0.139 |

C#Cc1ncccc1/C=N/O:

| conformer | shape | relative energy (eV) |
| --- | --- | --- |
| 1 | C7-C8-C9-N10 1°; C9-N10-O11-H17 -180° | 0.000 |
| 2 | C7-C8-C9-N10 180°; C9-N10-O11-H17 180° | 0.176 |

C#Cc1ncccc1/C=N\O:

| conformer | shape | relative energy (eV) |
| --- | --- | --- |
| 1 | C7-C8-C9-N10 -15°; C9-N10-O11-H17 -178° | 0.000 |
| 2 | C7-C8-C9-N10 113°; C9-N10-O11-H17 178° | 0.128 |

C#Cc1ncccc1N(C)[C@@H]1C[C@@H]2CCOC[C@H]2C1:

| conformer | shape | relative energy (eV) |
| --- | --- | --- |
| 1 | C7-C8-N9-C10 -17°; C8-N9-C11-C12 -90°; C12 on C13 equatorial; C19 on C18 equatorial | 0.000 |
| 2 | C7-C8-N9-C10 128°; C8-N9-C11-C12 -155°; C12 on C13 equatorial; C19 on C18 equatorial | 0.037 |
| 3 | C7-C8-N9-C10 -103°; C8-N9-C11-C12 -38°; C12 on C13 equatorial; C19 on C18 equatorial | 0.067 |
| 4 | C7-C8-N9-C10 104°; C8-N9-C11-C12 165°; C12 on C13 equatorial; C19 on C18 equatorial | 0.086 |
| 5 | C7-C8-N9-C10 144°; C8-N9-C11-C12 -81°; C12 on C13 equatorial; C19 on C18 equatorial | 0.121 |